# Calculated isomers (isolated molecules, 298.15 K)

## C5H4N4O3S (±0.02 eV)

isomer: relative enthalpy (eV)
NS(=O)(=O)c1nc2cnncc2o1: 0.000
NS(=O)(=O)c1cc2nnoc2cn1: 0.130
O=S(=O)(c1cc[nH]n1)c1nnco1: 0.707

## C11H12O4 (±0.011 eV)

COc1ccc([C@H]2O[C@@H]2OC(C)=O)cc1: 0.000
COc1ccc([C@H]2O[C@H]2OC(C)=O)cc1: 0.016

## C9H12O3 (±0.01 eV)

O=C(O)CC(=O)/C=C/CC1CC1: 0.000
O=C(O)CC(=O)/C=C\CC1CC1: 0.111

## C6H9NO (±0.016 eV)

NCCc1ccco1: 0.000
C#CCN(C)C(C)=O: 0.956

## C11H12FN (±0.02 eV)

FC[C@H]1CCC=C1c1ccncc1: 0.000
Nc1ccc(/C=C/[C@H]2C[C@@H]2F)cc1: 0.808
Nc1ccc(/C(=C\F)C2CC2)cc1: 0.813
FC/C=C/[C@H]1C[C@H]1c1ccncc1: 1.116
C=CC[N@]1C[C@H]1c1ccc(F)cc1: 1.362
Fc1ccc([C@H]2C[N@]2C2CC2)cc1: 1.632

## C11H21NO3S2 (±0.012 eV)

CS[C@H]1CN[C@H]2C[C@@H](S(C)(=O)=O)C[C@@H]2COC1: 0.000
CS[C@H]1CN[C@@H]2C[C@H](S(C)(=O)=O)C[C@@H]2COC1: 0.002
CS[C@H]1CN[C@H]2C[C@H](S(C)(=O)=O)C[C@@H]2COC1: 0.021
CS[C@H]1CN[C@H]2C[C@H](S(C)(=O)=O)C[C@H]2COC1: 0.053